Isomers, computed (isolated molecules, 298.15 K)

C9H13N3O3S (±0.3 kcal/mol):

isomer	enthalpy above the lowest of these (kcal/mol)
CC(C)/C(=N/O)c1cncc(S(N)(=O)=O)c1	0.0
CC(C)/C(=N\O)c1cncc(S(N)(=O)=O)c1	0.1

C6H12N2 (±0.4 kcal/mol):

isomer	enthalpy above the lowest of these (kcal/mol)
C=C(C)CC(=N)CN	0.0
N=C(CN)C1CCC1	7.6
N=C(CN)CC1CC1	10.2

C13H15F2N (±0.3 kcal/mol):

isomer	enthalpy above the lowest of these (kcal/mol)
C=C[C@@H](C[C@@H](C=C)C(F)F)c1ccncc1	0.0
C=C[C@H](C[C@@H](C=C)C(F)F)c1ccncc1	0.6

C10H15FN4O5S2 (±0.3 kcal/mol):

isomer	enthalpy above the lowest of these (kcal/mol)
CS[C@](Oc1onnc1NC(C)=O)([C@@H]1C[C@H](F)C1)S(N)(=O)=O	0.0
CS[C@](Oc1onnc1NC(C)=O)([C@@H]1C[C@@H](F)C1)S(N)(=O)=O	1.6

C11H16O (±0.2 kcal/mol):

isomer	enthalpy above the lowest of these (kcal/mol)
CC(C)(C)[C@H]1C[C@@H]1c1ccco1	0.0
CC(C)(C)[C@H]1C[C@H]1c1ccco1	1.6

C6H11NO2S (±0.5 kcal/mol):

isomer	enthalpy above the lowest of these (kcal/mol)
CSCC(=O)NCC(C)=O	0.0
CSCNC(=O)CC(C)=O	1.2
CC(=O)CN(C)C(=O)CS	8.6
CSCC(=O)N(C)CC=O	16.5
C=CCNC(=O)C[S@](C)=O	29.5
CN(CS)C(=O)C[C@H]1CO1	35.9